Conformers, calculated (isolated molecules, atoms numbered as in the SMILES, hydrogens last, ±0.1 kcal/mol):

O=C(Nc1nc(Cl)ns1)[C@H]1[C@H]2NCC[C@H]2[C@H]2CCCS[C@@H]21:

| conformer | shape | energy above the lowest (kcal/mol) |
| --- | --- | --- |
| 1 | O1-C2-N3-C4 0°; C2-N3-C4-N5 179°; O1-C2-C10-C11 42°; C15 on C16 equatorial; C10 on C21 equatorial | 0.00 |
| 2 | O1-C2-N3-C4 -1°; C2-N3-C4-N5 -178°; O1-C2-C10-C11 142°; C15 on C16 equatorial; C10 on C21 equatorial; hydrogen bond N3-H···N12 1.90 Å | 1.28 |
| 3 | O1-C2-N3-C4 7°; C2-N3-C4-N5 175°; O1-C2-C10-C11 -97°; C15 on C16 equatorial; C10 on C21 equatorial | 3.90 |
| 4 | O1-C2-N3-C4 0°; C2-N3-C4-N5 -180°; O1-C2-C10-C11 -66°; C15 on C16 equatorial; C10 on C21 equatorial; hydrogen bond N12-H···O1 2.25 Å | 4.79 |
| 5 | O1-C2-N3-C4 0°; C2-N3-C4-N5 -178°; O1-C2-C10-C11 141°; hydrogen bond N3-H···N12 1.91 Å | 6.16 |

COC(=O)[C@]1(F)CNN[C@]1(N)Cl:

| conformer | shape | energy above the lowest (kcal/mol) |
| --- | --- | --- |
| 1 | C1-O2-C3-O4 1°; O2-C3-C5-F6 -61°; N9-C10-N11-H20 172° | 0.00 |
| 2 | C1-O2-C3-O4 3°; O2-C3-C5-F6 -13°; N9-C10-N11-H20 172° | 0.83 |
| 3 | C1-O2-C3-O4 -6°; O2-C3-C5-F6 173°; N9-C10-N11-H20 172° | 1.38 |
| 4 | C1-O2-C3-O4 4°; O2-C3-C5-F6 -28°; N9-C10-N11-H20 -78° | 6.29 |
| 5 | C1-O2-C3-O4 -6°; O2-C3-C5-F6 166°; N9-C10-N11-H20 -80° | 6.40 |

COC(=O)[C@]1(F)CNN[C@@]1(N)Cl:

| conformer | shape | energy above the lowest (kcal/mol) |
| --- | --- | --- |
| 1 | C1-O2-C3-O4 2°; O2-C3-C5-F6 50°; N9-C10-N11-H20 59°; hydrogen bond N11-H···O4 2.13 Å | 0.00 |
| 2 | C1-O2-C3-O4 2°; O2-C3-C5-F6 -22°; N9-C10-N11-H20 62° | 0.54 |
| 3 | C1-O2-C3-O4 -3°; O2-C3-C5-F6 -65°; N9-C10-N11-H20 51° | 1.05 |
| 4 | C1-O2-C3-O4 -4°; O2-C3-C5-F6 164°; N9-C10-N11-H20 -174° | 1.05 |

NS(=O)(=O)/C(=N\O)c1ncon1:

| conformer | shape | energy above the lowest (kcal/mol) |
| --- | --- | --- |
| 1 | H13-N1-S2-O3 -173°; N1-S2-C5-N6 -113°; C5-N6-O7-H15 -1°; S2-C5-C8-N9 -36°; hydrogen bond O7-H···O3 1.74 Å | 0.00 |
| 2 | H13-N1-S2-O3 42°; N1-S2-C5-N6 -58°; C5-N6-O7-H15 -178°; S2-C5-C8-N9 -71° | 2.35 |
| 3 | H13-N1-S2-O3 -38°; N1-S2-C5-N6 -158°; C5-N6-O7-H15 -179°; S2-C5-C8-N9 -174°; hydrogen bond N1-H···N12 2.19 Å | 3.43 |
| 4 | H13-N1-S2-O3 119°; N1-S2-C5-N6 165°; C5-N6-O7-H15 179°; S2-C5-C8-N9 -45° | 4.22 |
| 5 | H13-N1-S2-O3 20°; N1-S2-C5-N6 -139°; C5-N6-O7-H15 -180°; S2-C5-C8-N9 -176° | 4.43 |

CC(C)CSCCCO:

| conformer | shape | energy above the lowest (kcal/mol) |
| --- | --- | --- |
| 1 | C1-C2-C4-S5 178°; C2-C4-S5-C6 -60°; C4-S5-C6-C7 -59°; S5-C6-C7-C8 -59°; C6-C7-C8-O9 78° | 0.00 |
| 2 | C1-C2-C4-S5 -172°; C2-C4-S5-C6 -175°; C4-S5-C6-C7 -64°; S5-C6-C7-C8 -57°; C6-C7-C8-O9 78° | 0.54 |
| 3 | C1-C2-C4-S5 -173°; C2-C4-S5-C6 75°; C4-S5-C6-C7 174°; S5-C6-C7-C8 -51°; C6-C7-C8-O9 -49° | 1.24 |
| 4 | C1-C2-C4-S5 -66°; C2-C4-S5-C6 -73°; C4-S5-C6-C7 -178°; S5-C6-C7-C8 -51°; C6-C7-C8-O9 -49° | 1.28 |
| 5 | C1-C2-C4-S5 171°; C2-C4-S5-C6 -77°; C4-S5-C6-C7 -97°; S5-C6-C7-C8 62°; C6-C7-C8-O9 57° | 1.44 |

C=C(C)COCOCC#CC:

| conformer | shape | energy above the lowest (kcal/mol) |
| --- | --- | --- |
| 1 | C1-C2-C4-O5 -124°; C2-C4-O5-C6 70°; C4-O5-C6-O7 68°; O5-C6-O7-C8 65°; C6-O7-C8-C9 66° | 0.00 |
| 2 | C1-C2-C4-O5 126°; C2-C4-O5-C6 172°; C4-O5-C6-O7 -68°; O5-C6-O7-C8 -65°; C6-O7-C8-C9 -66° | 0.36 |
| 3 | C1-C2-C4-O5 -1°; C2-C4-O5-C6 178°; C4-O5-C6-O7 -68°; O5-C6-O7-C8 -65°; C6-O7-C8-C9 -65° | 0.38 |
| 4 | C1-C2-C4-O5 -7°; C2-C4-O5-C6 -84°; C4-O5-C6-O7 -71°; O5-C6-O7-C8 -66°; C6-O7-C8-C9 -67° | 0.53 |
| 5 | C1-C2-C4-O5 -125°; C2-C4-O5-C6 -178°; C4-O5-C6-O7 -65°; O5-C6-O7-C8 -64°; C6-O7-C8-C9 -178° | 1.33 |